Bond dissociation enthalpies (computed, gas phase, 298.15 K, machine-learned potential, ±0.4 kcal/mol)

BrCC1CCC1:

bond: radicals formed; bond dissociation enthalpy (kcal/mol)
C-H: BrCC1[CH]CC1 + [H]; 100.7
C-H: BrCC1C[CH]C1 + [H]; 100.1
C-H: Br[CH]C1CCC1 + [H]; 97.8
C-H: BrC[C]1CCC1 + [H]; 94.8
C-C: [CH2]Br + [CH]1CCC1; 91.4
C-Br: [Br] + [CH2]C1CCC1; 71.0

BrCC1CO1:

C-H: BrCC1[CH]O1 + [H]; 104.4
C-H: BrC[C]1CO1 + [H]; 100.5
C-H: Br[CH]C1CO1 + [H]; 97.4
C-C: [CH2]Br + [CH]1CO1; 95.6
C-Br: [Br] + [CH2]C1CO1; 68.1

BrCc1ccco1:

C-H: BrCc1[c]cco1 + [H]; 120.2
C-H: BrCc1c[c]co1 + [H]; 120.2
C-H: BrCc1cc[c]o1 + [H]; 120.1
C-C: [CH2]Br + [c]1ccco1; 110.9
C-H: Br[CH]c1ccco1 + [H]; 86.3
C-Br: [Br] + [CH2]c1ccco1; 54.5

BrCc1cccs1:

C-H: BrCc1cc[c]s1 + [H]; 117.8
C-H: BrCc1[c]ccs1 + [H]; 115.8
C-H: BrCc1c[c]cs1 + [H]; 115.7
C-C: [CH2]Br + [c]1cccs1; 106.9
C-H: Br[CH]c1cccs1 + [H]; 85.5
C-Br: [Br] + [CH2]c1cccs1; 55.2

BrCc1ccncc1:

C-H: BrCc1[c]cncc1 + [H]; 113.7
C-H: BrCc1c[c]ncc1 + [H]; 107.5
C-C: [CH2]Br + [c]1ccncc1; 101.4
C-H: Br[CH]c1ccncc1 + [H]; 88.3
C-Br: [Br] + [CH2]c1ccncc1; 58.4